# Calculated bond dissociation enthalpies (gas phase, 298.15 K, some bonds left out, from a machine-learned potential, ±0.02 eV)

## C=CCOC(=O)C(N)S

bond: radicals formed; bond dissociation enthalpy (eV)
- C-C: vinyl radical, [CH]=C + [CH2]OC(=O)C(N)S; 4.386
- C-O: C=CC[O] + NC(S)[C]=O; 4.401
- C-C: C=CCO[C]=O + N[CH]S; 3.610
- C-N: C=CCOC(=O)[CH]S + amino radical, [NH2]; 3.158
- C-S: C=CCOC(=O)[CH]N + sulfanyl radical, [SH]; 2.443
- C-H: [CH]=CCOC(=O)C(N)S + hydrogen atom, [H]; 4.860
- C-H: C=[C]COC(=O)C(N)S + hydrogen atom, [H]; 4.786
- C-H: C=C[CH]OC(=O)C(N)S + hydrogen atom, [H]; 3.726
- C-H: C=CCOC(=O)[C](N)S + hydrogen atom, [H]; 3.458
- N-H: C=CCOC(=O)C([NH])S + hydrogen atom, [H]; 4.414
- S-H: C=CCOC(=O)C(N)[S] + hydrogen atom, [H]; 3.849

## CN(C)CC=CBr

- C-N: methyl radical, [CH3] + C[N]CC=CBr; 3.414
- C-N: C[N]C + [CH2]C=CBr; 2.769
- C-C: [CH2]N(C)C + [CH]=CBr; 3.996
- C-Br: [CH]=CCN(C)C + bromine atom, [Br]; 3.501
- C-H: [CH2]N(C)CC=CBr + hydrogen atom, [H]; 4.031
- C-H: CN(C)[CH]C=CBr + hydrogen atom, [H]; 3.522
- C-H: CN(C)C[C]=CBr + hydrogen atom, [H]; 4.619
- C-H: CN(C)CC=[C]Br + hydrogen atom, [H]; 4.704

## ON=Cc1ccn[nH]1

- N-O: hydroxyl radical, [OH] + [N]=Cc1ccn[nH]1; 2.818
- C-C: [CH]=NO + [c]1ccn[nH]1; 5.256
- O-H: [O]N=Cc1ccn[nH]1 + hydrogen atom, [H]; 3.679
- C-H: ON=[C]c1ccn[nH]1 + hydrogen atom, [H]; 4.650
- C-H: ON=Cc1[c]cn[nH]1 + hydrogen atom, [H]; 5.233
- C-H: ON=Cc1c[c]n[nH]1 + hydrogen atom, [H]; 5.114
- N-H: ON=CC1=CC=N[N]1 + hydrogen atom, [H]; 4.530

## NN1CCC(F)C1

- N-N: amino radical, [NH2] + FC1CC[N]C1; 2.607
- C-F: NN1C[CH]CC1 + fluorine atom, [F]; 4.880
- N-H: [NH]N1CCC(F)C1 + hydrogen atom, [H]; 3.483
- C-H: NN1[CH]CC(F)C1 + hydrogen atom, [H]; 4.019
- C-H: NN1C[CH]C(F)C1 + hydrogen atom, [H]; 4.300
- C-H: NN1CC[C](F)C1 + hydrogen atom, [H]; 4.298
- C-H: NN1[CH]C(F)CC1 + hydrogen atom, [H]; 3.871

## c1nnc2c(n1)OCO2

- C-H: [c]1nnc2c(n1)OCO2 + hydrogen atom, [H]; 4.825
- C-H: [CH]1Oc2ncnnc2O1 + hydrogen atom, [H]; 4.150

## CP(C)C1C=CCCC1

- C-P: methyl radical, [CH3] + C[P]C1C=CCCC1; 3.215
- C-P: C[P]C + [CH]1C=CCCC1; 2.448
- C-H: [CH2]P(C)C1C=CCCC1 + hydrogen atom, [H]; 4.219
- C-H: CP(C)[C]1C=CCCC1 + hydrogen atom, [H]; 3.530
- C-H: CP(C)C1[C]=CCCC1 + hydrogen atom, [H]; 4.715
- C-H: CP(C)C1C=[C]CCC1 + hydrogen atom, [H]; 4.735
- C-H: CP(C)C1C=C[CH]CC1 + hydrogen atom, [H]; 3.614
- C-H: CP(C)C1C=CC[CH]C1 + hydrogen atom, [H]; 4.303
- C-H: CP(C)C1[CH]CCC=C1 + hydrogen atom, [H]; 4.206

## O=CCS(=O)(=O)NCS

- C-C: formyl radical, [CH]=O + [CH2]S(=O)(=O)NCS; 3.605
- C-S: [CH2]C=O + O=[S](=O)NCS; 2.861
- N-S: O=CC[S](=O)=O + [NH]CS; 3.286
- C-N: [NH]S(=O)(=O)CC=O + [CH2]S; 3.640
- C-S: [CH2]NS(=O)(=O)CC=O + sulfanyl radical, [SH]; 3.051
- C-H: O=[C]CS(=O)(=O)NCS + hydrogen atom, [H]; 3.909
- C-H: O=C[CH]S(=O)(=O)NCS + hydrogen atom, [H]; 4.122
- N-H: O=CCS(=O)(=O)[N]CS + hydrogen atom, [H]; 4.397
- C-H: O=CCS(=O)(=O)N[CH]S + hydrogen atom, [H]; 3.989
- S-H: O=CCS(=O)(=O)NC[S] + hydrogen atom, [H]; 3.788

## COC(C)CCO

- C-O: methyl radical, [CH3] + CC([O])CCO; 3.651
- C-O: methoxy radical, C[O] + C[CH]CCO; 3.815
- C-C: CO[CH]CCO + methyl radical, [CH3]; 3.761
- C-C: C[CH]OC + [CH2]CO; 3.794
- C-C: [CH2]C(C)OC + [CH2]O; 3.884
- C-O: [CH2]CC(C)OC + hydroxyl radical, [OH]; 4.165
- C-H: [CH2]OC(C)CCO + hydrogen atom, [H]; 4.165
- C-H: CO[C](C)CCO + hydrogen atom, [H]; 4.142
- C-H: [CH2]C(CCO)OC + hydrogen atom, [H]; 4.421
- C-H: COC(C)[CH]CO + hydrogen atom, [H]; 4.375
- C-H: COC(C)C[CH]O + hydrogen atom, [H]; 4.048
- O-H: COC(C)CC[O] + hydrogen atom, [H]; 4.591